Calculated enthalpies of homolysis of CCOC1CC(CCO)NCC1Cl (gas phase, 298.15 K, some bonds left out, ±0.6 kcal/mol):

bond: radicals formed; enthalpy of homolysis (kcal/mol)
C-C: [CH3] + [CH2]OC1CC(CCO)NCC1Cl; 87.5
C-O: [CH2]C + [O]C1CC(CCO)NCC1Cl; 86.9
C-O: CC[O] + OCCC1C[CH]C(Cl)CN1; 84.4
C-C: CCOC1C[CH]NCC1Cl + [CH2]CO; 87.0
C-C: [CH2]C1CC(OCC)C(Cl)CN1 + [CH2]O; 88.2
C-O: [CH2]CC1CC(OCC)C(Cl)CN1 + [OH]; 95.8
C-Cl: CCOC1[CH]CNC(CCO)C1 + [Cl]; 86.1
C-H: [CH2]COC1CC(CCO)NCC1Cl + [H]; 103.6
C-H: C[CH]OC1CC(CCO)NCC1Cl + [H]; 96.4
C-H: CCO[C]1CC(CCO)NCC1Cl + [H]; 92.3
C-H: CCOC1[CH]C(CCO)NCC1Cl + [H]; 101.8
C-H: CCOC1C[C](CCO)NCC1Cl + [H]; 92.9
C-H: CCOC1CC([CH]CO)NCC1Cl + [H]; 100.5
C-H: CCOC1CC(C[CH]O)NCC1Cl + [H]; 92.9
O-H: CCOC1CC(CC[O])NCC1Cl + [H]; 107.0
N-H: CCOC1CC(CCO)[N]CC1Cl + [H]; 97.4
C-H: CCOC1CC(CCO)NC[C]1Cl + [H]; 98.9